Calculated isomers of C9H9FO3 (gas phase, 298.15 K, ±0.6 kcal/mol)

{"isomer": "COOC(=O)Cc1ccc(F)cc1", "delta_h_relative_to_the_lowest_isomer_listed_kcal_per_mol": 60.4}
{"isomer": "O=C(CF)[C@@H](O)Oc1ccccc1", "delta_h_relative_to_the_lowest_isomer_listed_kcal_per_mol": 17.0}
{"isomer": "O=C[C@@H](O)[C@@H](O)c1ccc(F)cc1", "delta_h_relative_to_the_lowest_isomer_listed_kcal_per_mol": 11.8}
{"isomer": "O=C(CO)[C@@H](O)c1ccc(F)cc1", "delta_h_relative_to_the_lowest_isomer_listed_kcal_per_mol": 9.8}
{"isomer": "O=CCC(O)(O)c1ccc(F)cc1", "delta_h_relative_to_the_lowest_isomer_listed_kcal_per_mol": 3.3}
{"isomer": "CC(=O)Oc1cccc(OCF)c1", "delta_h_relative_to_the_lowest_isomer_listed_kcal_per_mol": 3.2}
{"isomer": "CC(=O)OCOc1cccc(F)c1", "delta_h_relative_to_the_lowest_isomer_listed_kcal_per_mol": 2.8}
{"isomer": "O=C(OCF)[C@@H](O)c1ccccc1", "delta_h_relative_to_the_lowest_isomer_listed_kcal_per_mol": 0.0}